Proton affinities, computed (isolated molecules, 298.15 K, machine-learned potential, ±0.6 kcal/mol)

COC(=O)C=Cc1nc(O)nnc1S(N)(=O)=O:

ion formed	atom	proton affinity (kcal/mol)
COC(=O)C=Cc1nc(O)[nH+]nc1S(N)(=O)=O	N	213.3
COC(=O)C=Cc1[nH+]c(O)nnc1S(N)(=O)=O	N	212.7
COC(=O)C=Cc1nc(O)n[nH+]c1S(N)(=O)=O	N	208.6
C[OH+]C(=O)C=Cc1nc(O)nnc1S(N)(=O)=O	O	185.7
COC(=O)C=Cc1nc([OH2+])nnc1S(N)(=O)=O	O	166.0

COC(=O)CC(=O)N(C)c1cnno1:

ion formed	atom	proton affinity (kcal/mol)
COC(=O)CC(=[OH+])N(C)c1cnno1	O	209.1
COC(=O)CC(=O)N(C)c1c[nH+]no1	N	204.8
COC(=O)CC(=O)N(C)c1cn[nH+]o1	N	200.1

COC(=O)CC(C)(C)c1cccc(S(C)(=O)=O)c1:

ion formed	atom	proton affinity (kcal/mol)
COC(=O)CC(C)(C)c1cccc(S(C)(=O)=[OH+])c1	O	211.5
COC(=[OH+])CC(C)(C)c1cccc(S(C)(=O)=O)c1	O	208.0
C[OH+]C(=O)CC(C)(C)c1cccc(S(C)(=O)=O)c1	O	200.1

COC(=O)CC(C)(C)c1cccc2n[nH]cc12:

ion formed	atom	proton affinity (kcal/mol)
COC(=O)CC(C)(C)c1cccc2[nH+][nH]cc12	N	225.3
COC(=[OH+])CC(C)(C)c1cccc2n[nH]cc12	O	211.7
C[OH+]C(=O)CC(C)(C)c1cccc2n[nH]cc12	O	194.9

COC(=O)CC(N)Oc1nnnn1C:

ion formed	atom	proton affinity (kcal/mol)
COC(=O)CC(N)Oc1[nH+]nnn1C	N	224.6
COC(=O)CC(N)Oc1n[nH+]nn1C	N	220.1
COC(=O)CC([NH3+])Oc1nnnn1C	N	218.9
COC(=O)CC(N)Oc1nn[nH+]n1C	N	207.7